Conformers of NS(=O)(=O)[C@@]12CSC[C@@H]1CCCC[C@H]2Nc1ccccc1 (calculated, isolated molecules, atoms numbered as in the SMILES, hydrogens last, from a machine-learned potential, ±0.1 kcal/mol)

conformer	shape	relative energy (kcal/mol)
1	H22-N1-S2-O3 45°; N1-S2-C5-C6 27°; C13-C14-N15-C16 -83°; C14-N15-C16-C17 -53°; hydrogen bond N15-H···O4 2.16 Å	0.00
2	H22-N1-S2-O3 -4°; N1-S2-C5-C6 -57°; C13-C14-N15-C16 -66°; C14-N15-C16-C17 -21°; hydrogen bond N15-H···O3 2.09 Å	0.51
3	H22-N1-S2-O3 48°; N1-S2-C5-C6 23°; C13-C14-N15-C16 -159°; C14-N15-C16-C17 36°; hydrogen bond N15-H···O4 2.07 Å	0.96
4	H22-N1-S2-O3 2°; N1-S2-C5-C6 -62°; C13-C14-N15-C16 -65°; C14-N15-C16-C17 163°; hydrogen bond N15-H···O3 2.12 Å	2.17
5	H22-N1-S2-O3 -138°; N1-S2-C5-C6 -51°; C13-C14-N15-C16 -69°; C14-N15-C16-C17 -24°; hydrogen bond N15-H···O4 2.06 Å	2.26